Isomers of C11H11N (computed, isolated molecules, 298.15 K, ±0.02 eV)

isomer: enthalpy above the lowest of these (eV)
c1cc2ccc3c(c2[nH]1)CCC3: 0.000
CCc1ccnc2ccccc12: 0.037
CCc1cccc2ncccc12: 0.075
CCc1ccc2ccncc2c1: 0.088
CCc1cccc2cnccc12: 0.107
CNc1ccc2ccccc2c1: 0.140
CNc1cccc2ccccc12: 0.189
c1ccc2c3c([nH]c2c1)CCC3: 0.264
C=CCc1cccc2[nH]ccc12: 0.733
C#Cc1cncc2c1CCCC2: 1.753
C#Cc1cc(C=C)cc(CN)c1: 2.557
C(#C[C@@H]1CCN1)c1ccccc1: 3.015